## Reaction enthalpies from bond strengths (computed, gas phase, 298.15 K, bond dissociation enthalpies in kcal/mol, ±0.7 kcal/mol)

O=[N+]([O-])c1cc(CCO)cc(CCc2ccccn2)c1 + Br (hydrogen bromide) → BrCc1ccccn1 + Cc1cc(CCO)cc([N+](=O)[O-])c1
Broken: C-C in O=[N+]([O-])c1cc(CCO)cc(CCc2ccccn2)c1 71.1, Br-H in Br (hydrogen bromide) 87.2
Formed: C-Br in BrCc1ccccn1 59.1, C-H in Cc1cc(CCO)cc([N+](=O)[O-])c1 90.2
ΔH = 158.3 - 149.3 = 9.0 kcal/mol